## Bond dissociation enthalpies (computed, isolated molecules, 298.15 K, some bonds left out, from a machine-learned potential, ±1.8 kJ/mol)

### NCC1CS1

bond: radicals formed | bond dissociation enthalpy (kJ/mol)
C-H: NCC1[CH]S1 + hydrogen atom, [H] | 423
N-H: [NH]CC1CS1 + hydrogen atom, [H] | 422
C-H: NC[C]1CS1 + hydrogen atom, [H] | 421
C-C: [CH2]N + [CH]1CS1 | 360

### O=C(O)C1CS1

O-H: [O]C(=O)C1CS1 + hydrogen atom, [H] | 461
C-O: O=[C]C1CS1 + hydroxyl radical, [OH] | 456
C-H: O=C(O)C1[CH]S1 + hydrogen atom, [H] | 427
C-H: O=C(O)[C]1CS1 + hydrogen atom, [H] | 408
C-C: O=[C]O + [CH]1CS1 | 389

### O=C(O)CC1CS1

O-H: [O]C(=O)CC1CS1 + hydrogen atom, [H] | 461
C-O: O=[C]CC1CS1 + hydroxyl radical, [OH] | 457
C-H: O=C(O)CC1[CH]S1 + hydrogen atom, [H] | 425
C-H: O=C(O)C[C]1CS1 + hydrogen atom, [H] | 422
C-H: O=C(O)[CH]C1CS1 + hydrogen atom, [H] | 379
C-C: [CH2]C(=O)O + [CH]1CS1 | 369

### O=CC1CS1

C-H: O=CC1[CH]S1 + hydrogen atom, [H] | 424
C-H: O=C[C]1CS1 + hydrogen atom, [H] | 399
C-H: O=[C]C1CS1 + hydrogen atom, [H] | 383
C-C: formyl radical, [CH]=O + [CH]1CS1 | 362

### O=[N+]([O-])C1CS1

C-H: O=[N+]([O-])[C]1CS1 + hydrogen atom, [H] | 428
C-H: O=[N+]([O-])C1[CH]S1 + hydrogen atom, [H] | 422
C-N: O=[N+][O-] + [CH]1CS1 | 249

### OB(O)C1CS1

B-O: hydroxyl radical, [OH] + O[B]C1CS1 | 631
O-H: [O]B(O)C1CS1 + hydrogen atom, [H] | 484
C-B: O[B]O + [CH]1CS1 | 453
C-H: OB(O)C1[CH]S1 + hydrogen atom, [H] | 425
C-H: OB(O)[C]1CS1 + hydrogen atom, [H] | 398

### OC1CS1

C-H: O[C]1CS1 + hydrogen atom, [H] | 414
C-H: OC1[CH]S1 + hydrogen atom, [H] | 409
C-O: hydroxyl radical, [OH] + [CH]1CS1 | 408

### OCCC1CS1

O-H: [O]CCC1CS1 + hydrogen atom, [H] | 440
C-H: OCCC1[CH]S1 + hydrogen atom, [H] | 424
C-H: OCC[C]1CS1 + hydrogen atom, [H] | 417
C-O: hydroxyl radical, [OH] + [CH2]CC1CS1 | 396
C-H: O[CH]CC1CS1 + hydrogen atom, [H] | 392
C-C: [CH2]CO + [CH]1CS1 | 390